Electron affinities of radicals, calculated (gas phase, 298.15 K, from a machine-learned potential, ±0.5 kcal/mol)

{"radical": "[NH]c1ncccc1CN", "anion": "[NH-]c1ncccc1CN", "electron_affinity_kcal_per_mol": 51.5}